Conformers, calculated (gas phase, atoms numbered as in the SMILES, hydrogens last, machine-learned potential, ±0.004 eV)

**CC#C/C=C(/C)C(C)(C)C**

| conformer | shape | relative energy (eV) |
| --- | --- | --- |
| 1 | C4-C5-C7-C8 -180° | 0.000 |
| 2 | C4-C5-C7-C8 100° | 0.036 |

**C=C[C@@H](CN)O/C=C\N(C)C**

| conformer | shape | relative energy (eV) |
| --- | --- | --- |
| 1 | C1-C2-C3-C4 118°; C2-C3-C4-N5 -176°; C3-C4-N5-H18 -178°; C2-C3-O6-C7 72°; C3-O6-C7-C8 162° | 0.000 |
| 2 | C1-C2-C3-C4 -109°; C2-C3-C4-N5 64°; C3-C4-N5-H18 59°; C2-C3-O6-C7 75°; C3-O6-C7-C8 -171° | 0.001 |
| 3 | C1-C2-C3-C4 124°; C2-C3-C4-N5 180°; C3-C4-N5-H18 -66°; C2-C3-O6-C7 63°; C3-O6-C7-C8 52° | 0.039 |
| 4 | C1-C2-C3-C4 111°; C2-C3-C4-N5 175°; C3-C4-N5-H18 62°; C2-C3-O6-C7 131°; C3-O6-C7-C8 129° | 0.040 |
| 5 | C1-C2-C3-C4 10°; C2-C3-C4-N5 -180°; C3-C4-N5-H18 65°; C2-C3-O6-C7 77°; C3-O6-C7-C8 -143° | 0.063 |

**C#C/C=C/C=C/C=C/OC(C)=O**

| conformer | shape | relative energy (eV) |
| --- | --- | --- |
| 1 | C3-C4-C5-C6 180°; C5-C6-C7-C8 180°; C7-C8-O9-C10 -180°; C8-O9-C10-C11 -180° | 0.000 |
| 2 | C3-C4-C5-C6 -180°; C5-C6-C7-C8 29°; C7-C8-O9-C10 -179°; C8-O9-C10-C11 179° | 0.138 |
| 3 | C3-C4-C5-C6 180°; C5-C6-C7-C8 180°; C7-C8-O9-C10 -1°; C8-O9-C10-C11 -180° | 0.142 |
| 4 | C3-C4-C5-C6 24°; C5-C6-C7-C8 -179°; C7-C8-O9-C10 -179°; C8-O9-C10-C11 -179° | 0.144 |
| 5 | C3-C4-C5-C6 -26°; C5-C6-C7-C8 179°; C7-C8-O9-C10 -2°; C8-O9-C10-C11 180° | 0.286 |

**C#C/C=C/C=C/C=C\OC(C)=O**

| conformer | shape | relative energy (eV) |
| --- | --- | --- |
| 1 | C3-C4-C5-C6 -180°; C5-C6-C7-C8 -180°; C7-C8-O9-C10 -180°; C8-O9-C10-C11 -180° | 0.000 |
| 2 | C3-C4-C5-C6 180°; C5-C6-C7-C8 1°; C7-C8-O9-C10 178°; C8-O9-C10-C11 179° | 0.108 |
| 3 | C3-C4-C5-C6 25°; C5-C6-C7-C8 -179°; C7-C8-O9-C10 -180°; C8-O9-C10-C11 180° | 0.142 |
| 4 | C3-C4-C5-C6 21°; C5-C6-C7-C8 180°; C7-C8-O9-C10 -178°; C8-O9-C10-C11 -179° | 0.143 |

**CC(=O)c1c(F)cc2ccccc2c1[N+](=O)[O-]**

| conformer | shape | relative energy (eV) |
| --- | --- | --- |
| 1 | C1-C2-C4-C5 -69°; C13-C14-N15-O16 130° | 0.000 |
| 2 | C1-C2-C4-C5 43°; C13-C14-N15-O16 66° | 0.021 |

**Nc1ccc(C[C@@H](O)[C@@H](O)C(F)F)cc1**

| conformer | shape | relative energy (eV) |
| --- | --- | --- |
| 1 | H16-N1-C2-C3 26°; C4-C5-C6-C7 79°; C5-C6-C7-O8 61°; C6-C7-O8-H23 -53°; C6-C7-C9-O10 61° | 0.000 |
| 2 | H16-N1-C2-C3 -27°; C4-C5-C6-C7 80°; C5-C6-C7-O8 56°; C6-C7-O8-H23 -47°; C6-C7-C9-O10 -65°; hydrogen bond O10-H···O8 2.18 Å | 0.016 |
| 3 | H16-N1-C2-C3 -27°; C4-C5-C6-C7 114°; C5-C6-C7-O8 167°; C6-C7-O8-H23 60°; C6-C7-C9-O10 -178°; hydrogen bond O10-H···O8 2.13 Å | 0.053 |
| 4 | H16-N1-C2-C3 27°; C4-C5-C6-C7 114°; C5-C6-C7-O8 176°; C6-C7-O8-H23 66°; C6-C7-C9-O10 -50° | 0.054 |
| 5 | H16-N1-C2-C3 157°; C4-C5-C6-C7 80°; C5-C6-C7-O8 63°; C6-C7-O8-H23 -56°; C6-C7-C9-O10 176°; hydrogen bond O10-H···O8 2.19 Å | 0.058 |